Electron affinities of radicals (calculated, isolated molecules, 298.15 K, ±3 kJ/mol)

radical: anion, electron affinity (kJ/mol)
O=C(O)[C](C#Cc1cc2[nH]cnc2nn1)c1cccnc1: O=C(O)[C-](C#Cc1cc2[nH]cnc2nn1)c1cccnc1, 278
O=C(O)C(C#Cc1cc2c(nn1)N=C[N]2)c1cccnc1: O=C(O)C(C#Cc1cc2[n-]cnc2nn1)c1cccnc1, 406
[O]C(=O)C(C#Cc1cc2[nH]cnc2nn1)c1cccnc1: O=C([O-])C(C#Cc1cc2[nH]cnc2nn1)c1cccnc1, 411